# Tautomeric equilibria (calculated, isolated molecules, 298.15 K, ±0.5 kcal/mol)

tautomer A	tautomer B	ΔH (A to B) (kcal/mol)	ΔG (A to B) (kcal/mol)	B at equilibrium (%)
O=C(O)CS(=O)(=O)NCBr	O=S(=O)(C=C(O)O)NCBr	15.5	15.9	<1
O=C(O)CS(=O)(=O)NCC1CC1	O=S(=O)(C=C(O)O)NCC1CC1	14.4	14.9	<1
O=C(O)CS(=O)(=O)NCO	O=S(=O)(C=C(O)O)NCO	15.4	15.5	<1
O=C(O)CS(=O)(=O)NCS	O=S(=O)(C=C(O)O)NCS	13.8	14.3	<1
O=CCNS(=O)(=O)CC(F)(F)F	O=S(=O)(CC(F)(F)F)NC=CO	6.3	6.6	<1
O=CCNS(=O)(=O)CC1CC1	O=S(=O)(CC1CC1)NC=CO	4.9	5.2	<1
O=CCNS(=O)(=O)CC=O	O=CCNS(=O)(=O)C=CO	2.3	2.5	1
O=CCNS(=O)(=O)CC=O	O=S(=O)(C=CO)NC=CO	8.9	8.6	<1
O=CCNS(=O)(=O)CC=O	O=CCS(=O)(=O)NC=CO	7.0	5.8	<1
O=CCNS(=O)(=O)CCc1ccccc1	O=S(=O)(CCc1ccccc1)NC=CO	2.2	3.2	<1